**Molecules in contact, computed (gas phase, best geometry found, against the relaxed molecules far apart, machine-learned potential, ±0.1 kcal/mol)**

| pair | interaction energy (kcal/mol) |
| --- | --- |
| NCOC(=O)O with NC=O | -8.4 |

17
NCOC(=O)O and NC=O, interaction energy -8.4 kcal/mol
N 0.919 -2.280 0.443
C 1.234 -1.224 1.332
O 0.623 0.022 0.888
C 0.910 1.079 1.689
O 1.596 1.005 2.670
O 0.345 2.188 1.254
H -0.072 -2.462 0.398
H 1.276 -2.118 -0.486
H 2.308 -1.071 1.376
H 0.863 -1.440 2.329
H -0.181 2.023 0.439
N -2.029 0.604 -2.615
C -1.263 0.805 -1.530
O -1.157 1.882 -0.968
H -2.553 1.371 -2.997
H -2.087 -0.298 -3.044
H -0.731 -0.085 -1.178